Computed isomers (isolated molecules, 298.15 K)

C10H12BNO3 (±0.03 eV)

isomer	ΔH relative to the lowest isomer listed (eV)
C=CO[C@H](/C=C/c1ccncc1)B(O)O	0.000
CC(=O)CBCc1ccc([N+](=O)[O-])cc1	4.427
CC(=O)CCBc1ccc([N+](=O)[O-])cc1	4.477

C14H17N5O2 (±0.013 eV)

isomer	ΔH relative to the lowest isomer listed (eV)
O=C(Nc1cccc2n[nH]cc12)N[C@H]1N[C@@H]2CCC[C@@H]2O1	0.000
O=C(Nc1cccc2n[nH]cc12)N[C@H]1N[C@H]2CCC[C@H]2O1	0.080
O=C(Nc1cccc2n[nH]cc12)N[C@H]1N[C@H]2CCC[C@@H]2O1	0.683
O=C(Nc1cccc2n[nH]cc12)N[C@H]1N[C@@H]2CCC[C@H]2O1	0.727

C6H13NO (±0.016 eV)

isomer	ΔH relative to the lowest isomer listed (eV)
CCCCCC(N)=O	0.000
CN[C@]1(C)CCCO1	1.042
CCN1CCOCC1	1.472
C[C@H](C=O)CN(C)C	1.477
COC[C@H]1C[C@@H]1CN	2.240

C9H16 (±0.008 eV)

isomer	ΔH relative to the lowest isomer listed (eV)
C=C(C)/C=C/CC(C)C	0.000
C=C(C)/C=C\CC(C)C	0.171